# Bond strengths of CS(=O)(=O)C1CCC(S)C1 (calculated, gas phase, 298.15 K, from a machine-learned potential, ±2 kJ/mol)

bond: radicals formed | bond dissociation enthalpy (kJ/mol)
C-S: [CH3] + O=[S](=O)C1CCC(S)C1 | 300.7
C-S: C[S](=O)=O + SC1C[CH]CC1 | 295.4
C-S: CS(=O)(=O)C1C[CH]CC1 + [SH] | 306.8
C-H: [CH2]S(=O)(=O)C1CCC(S)C1 + [H] | 437.6
C-H: CS(=O)(=O)[C]1CCC(S)C1 + [H] | 403.7
C-H: CS(=O)(=O)C1[CH]CC(S)C1 + [H] | 406.3
C-H: CS(=O)(=O)C1C[CH]C(S)C1 + [H] | 405.8
C-H: CS(=O)(=O)C1CC[C](S)C1 + [H] | 388.3
S-H: CS(=O)(=O)C1CCC([S])C1 + [H] | 366.9
C-H: CS(=O)(=O)C1[CH]C(S)CC1 + [H] | 398.5